Computed conformers of CC(=O)C[P@](C)c1ccncc1 (gas phase, atoms numbered as in the SMILES, hydrogens last, from a machine-learned potential, ±0.1 kcal/mol):

conformer	shape	energy above the lowest (kcal/mol)
1	C1-C2-C4-P5 102°; C2-C4-P5-C6 58°; C4-P5-C7-C8 -86°	0.00
2	C1-C2-C4-P5 -87°; C2-C4-P5-C6 -75°; C4-P5-C7-C8 111°	1.29
3	C1-C2-C4-P5 71°; C2-C4-P5-C6 -174°; C4-P5-C7-C8 166°	1.57
4	C1-C2-C4-P5 -163°; C2-C4-P5-C6 -76°; C4-P5-C7-C8 113°	2.30